**Reaction energies, calculated (isolated molecules, 298.15 K, ±2 kJ/mol)**

reaction,type,heat of reaction (kJ/mol),ΔG (kJ/mol)
CC(C)(C)C(=O)C=O + CO -> COC(O)(C=O)C(C)(C)C,addition of methanol to the carbonyl group,-53.5,2.1
CC(C)(C)C(=O)C=O + O -> CC(C)(C)C(=O)C(O)O,hydration of the carbonyl group,-42.9,6.1
CC(C)(C)C(=O)C=O + OO -> CC(C)(C)C(=O)C(=O)O + O,oxidation of the C(=O)-H group with hydrogen peroxide,-369.6,-361.7
CC(C)(C)C(=O)C=O + CN -> CN=CC(=O)C(C)(C)C + O,imine formation with methylamine,-34.2,-28.2
CC(C)C(=O)C(=O)Br + ClCl -> CC(CCl)C(=O)C(=O)Br + Cl,chlorination of a saturated carbon,-113.0,-110.0
CC(C)C(=O)C(=O)Br + O -> CC(C)C(O)(O)C(=O)Br,hydration of the carbonyl group,-34.5,15.2
CC(C)C(=O)C(=O)Br + C -> CC + CCC(=O)C(=O)Br,exchange of groups with methane,14.8,9.8
CC(C)C(=O)C(=O)Br + Cl -> CC(C)C(=O)C(=O)Cl + Br,exchange of bromine for chlorine,4.9,4.7
CC(C)C(=O)C=O + O -> CC(C)C(O)(O)C=O,hydration of the carbonyl group,-36.6,13.7
CC(C)C(=O)C=O + C#N -> CC(C)C(O)(C#N)C=O,addition of hydrogen cyanide to the carbonyl group,-59.1,-9.9
CC(C)C(=O)C=O + OO -> CC(C)C(=O)C(=O)O + O,oxidation of the C(=O)-H group with hydrogen peroxide,-369.1,-361.5
CC(C)C(=O)C=O + NO -> CC(C)C(=O)C=NO + O,oxime formation,-70.3,-63.3